**Isomers (calculated, isolated molecules, 298.15 K)**

**C6H4N6S (±2 kJ/mol)**

| isomer | ΔH relative to the lowest isomer listed (kJ/mol) |
| --- | --- |
| c1ncnc(/N=N/c2cscn2)n1 | 0.0 |
| c1cnc(/N=N/c2ncns2)cn1 | 27.1 |
| c1nncc(/N=N/c2cncs2)n1 | 105.8 |

**C13H13F3O (±1.1 kJ/mol)**

| isomer | ΔH relative to the lowest isomer listed (kJ/mol) |
| --- | --- |
| Cc1ccc([C@@H]2CC[C@@H](C(F)(F)F)C2=O)cc1 | 0.0 |
| Cc1ccc([C@@H]2CC[C@H](C(F)(F)F)C2=O)cc1 | 1.0 |

**C16H23N3OS (±1.3 kJ/mol)**

| isomer | ΔH relative to the lowest isomer listed (kJ/mol) |
| --- | --- |
| CC(=O)[C@@H]1c2nccnc2CC[C@H]1CS[C@@H]1CCCCN1 | 0.0 |
| CC(=O)[C@@H]1c2nccnc2CC[C@H]1CS[C@H]1CCCCN1 | 3.5 |
| CC(=O)[C@@H]1c2nccnc2CC[C@@H]1CS[C@H]1CCCCN1 | 11.4 |
| CC(=O)[C@@H]1c2nccnc2CC[C@@H]1CS[C@@H]1CCCCN1 | 14.3 |